# Computed conformers (gas phase, atoms numbered as in the SMILES, hydrogens last, ±0.4 kJ/mol)

## COC(=O)[C@@H]1NCC[C@H](F)[C@@H]1C(=O)Nc1cccc(N(C)CF)c1

conformer  shape                                                                                                                                                              relative energy (kJ/mol)
1          C1-O2-C3-O4 -4°; O2-C3-C5-N6 -12°; C9-C11-C12-O13 -124°; C11-C12-N14-C15 178°; C12-N14-C15-C16 -178°; C3 on C5 equatorial; F10 on C9 equatorial; C12 on C11 axial  0.00
2          C1-O2-C3-O4 -4°; O2-C3-C5-N6 -11°; C9-C11-C12-O13 -124°; C11-C12-N14-C15 180°; C12-N14-C15-C16 -12°; C3 on C5 equatorial; F10 on C9 equatorial; C12 on C11 axial   1.98
3          C1-O2-C3-O4 7°; O2-C3-C5-N6 167°; C9-C11-C12-O13 -151°; C11-C12-N14-C15 177°; C12-N14-C15-C16 -168°; C3 on C5 equatorial; F10 on C9 equatorial; C12 on C11 axial   3.41
4          C1-O2-C3-O4 -7°; O2-C3-C5-N6 -15°; C9-C11-C12-O13 -147°; C11-C12-N14-C15 176°; C12-N14-C15-C16 -168°; C3 on C5 equatorial; F10 on C9 equatorial; C12 on C11 axial  7.03
5          C1-O2-C3-O4 -1°; O2-C3-C5-N6 -25°; C9-C11-C12-O13 162°; C11-C12-N14-C15 -178°; C12-N14-C15-C16 167°; C3 on C5 axial; F10 on C9 axial; C12 on C11 equatorial        8.11

## COC(=O)[C@@H]1NCC[C@H](F)[C@H]1C(=O)Nc1cccc(N(C)CF)c1

conformer  shape                                                                                                                                                               relative energy (kJ/mol)
1          C1-O2-C3-O4 -3°; O2-C3-C5-N6 125°; C9-C11-C12-O13 92°; C11-C12-N14-C15 175°; C12-N14-C15-C16 16°; C3 on C5 equatorial; F10 on C9 equatorial; C12 on C11 equatorial  0.00
2          C1-O2-C3-O4 4°; O2-C3-C5-N6 175°; C9-C11-C12-O13 6°; C11-C12-N14-C15 -178°; C12-N14-C15-C16 179°; C3 on C5 axial; F10 on C9 axial; C12 on C11 axial                 7.92
3          C1-O2-C3-O4 2°; O2-C3-C5-N6 173°; C9-C11-C12-O13 165°; C11-C12-N14-C15 -177°; C12-N14-C15-C16 -180°; C3 on C5 axial; F10 on C9 axial; C12 on C11 axial              14.46
4          C1-O2-C3-O4 -1°; O2-C3-C5-N6 168°; C9-C11-C12-O13 135°; C11-C12-N14-C15 -177°; C12-N14-C15-C16 175°                                                                 15.33
5          C1-O2-C3-O4 -1°; O2-C3-C5-N6 -50°; C9-C11-C12-O13 25°; C11-C12-N14-C15 -175°; C12-N14-C15-C16 -11°; hydrogen bond N14-H···O4 2.00 Å                                 18.93

## COC(=O)COCN(C)C

conformer  shape                                                                                    relative energy (kJ/mol)
1          C1-O2-C3-O4 0°; O2-C3-C5-O6 176°; C3-C5-O6-C7 77°; C5-O6-C7-N8 -179°; O6-C7-N8-C9 -63°   0.00
2          C1-O2-C3-O4 0°; O2-C3-C5-O6 -173°; C3-C5-O6-C7 -77°; C5-O6-C7-N8 -66°; O6-C7-N8-C9 -68°  0.25
3          C1-O2-C3-O4 1°; O2-C3-C5-O6 155°; C3-C5-O6-C7 -88°; C5-O6-C7-N8 61°; O6-C7-N8-C9 74°     1.74
4          C1-O2-C3-O4 7°; O2-C3-C5-O6 46°; C3-C5-O6-C7 74°; C5-O6-C7-N8 -68°; O6-C7-N8-C9 160°     2.54

## CC(=O)[C@@]12CC[C@H]1C[C@@H](CN)C2

conformer  shape                                                       relative energy (kJ/mol)
1          C1-C2-C4-C5 88°; C8-C9-C10-N11 69°; C9-C10-N11-H26 -66°     0.00
2          C1-C2-C4-C5 89°; C8-C9-C10-N11 -177°; C9-C10-N11-H26 -178°  4.64
3          C1-C2-C4-C5 89°; C8-C9-C10-N11 -172°; C9-C10-N11-H26 60°    8.37
4          C1-C2-C4-C5 80°; C8-C9-C10-N11 -62°; C9-C10-N11-H26 65°     8.55
5          C1-C2-C4-C5 84°; C8-C9-C10-N11 65°; C9-C10-N11-H26 67°      9.41